## Conformers, calculated (gas phase, atoms numbered as in the SMILES, hydrogens last, from a machine-learned potential, ±0.4 kJ/mol)

### C#C/C=C\C(=O)OCCC

| conformer | shape | relative energy (kJ/mol) |
| --- | --- | --- |
| 1 | C3-C4-C5-O6 -178°; C4-C5-O7-C8 -180°; C5-O7-C8-C9 177°; O7-C8-C9-C10 -63° | 0.00 |
| 2 | C3-C4-C5-O6 0°; C4-C5-O7-C8 -180°; C5-O7-C8-C9 178°; O7-C8-C9-C10 -64° | 0.52 |
| 3 | C3-C4-C5-O6 -1°; C4-C5-O7-C8 179°; C5-O7-C8-C9 -83°; O7-C8-C9-C10 -177° | 0.69 |
| 4 | C3-C4-C5-O6 0°; C4-C5-O7-C8 180°; C5-O7-C8-C9 180°; O7-C8-C9-C10 180° | 0.97 |
| 5 | C3-C4-C5-O6 0°; C4-C5-O7-C8 179°; C5-O7-C8-C9 -83°; O7-C8-C9-C10 -60° | 0.99 |

### C#C/C=C/C(=O)OCCC(C)=O

| conformer | shape | relative energy (kJ/mol) |
| --- | --- | --- |
| 1 | C3-C4-C5-O6 1°; C4-C5-O7-C8 179°; C5-O7-C8-C9 79°; O7-C8-C9-C10 174°; C8-C9-C10-C11 175° | 0.00 |
| 2 | C3-C4-C5-O6 0°; C4-C5-O7-C8 -180°; C5-O7-C8-C9 80°; O7-C8-C9-C10 68°; C8-C9-C10-C11 -160° | 0.95 |
| 3 | C3-C4-C5-O6 1°; C4-C5-O7-C8 -178°; C5-O7-C8-C9 178°; O7-C8-C9-C10 -70°; C8-C9-C10-C11 162° | 1.86 |
| 4 | C3-C4-C5-O6 -177°; C4-C5-O7-C8 -179°; C5-O7-C8-C9 80°; O7-C8-C9-C10 68°; C8-C9-C10-C11 -162° | 2.64 |
| 5 | C3-C4-C5-O6 179°; C4-C5-O7-C8 179°; C5-O7-C8-C9 79°; O7-C8-C9-C10 175°; C8-C9-C10-C11 176° | 2.77 |

### C#C/C=C\C(=O)OCCC(C)=O

| conformer | shape | relative energy (kJ/mol) |
| --- | --- | --- |
| 1 | C3-C4-C5-O6 -170°; C4-C5-O7-C8 -177°; C5-O7-C8-C9 180°; O7-C8-C9-C10 -56°; C8-C9-C10-C11 -41° | 0.00 |
| 2 | C3-C4-C5-O6 -151°; C4-C5-O7-C8 -173°; C5-O7-C8-C9 82°; O7-C8-C9-C10 67°; C8-C9-C10-C11 -147° | 1.06 |
| 3 | C3-C4-C5-O6 2°; C4-C5-O7-C8 -179°; C5-O7-C8-C9 -78°; O7-C8-C9-C10 -175°; C8-C9-C10-C11 -175° | 1.66 |
| 4 | C3-C4-C5-O6 -1°; C4-C5-O7-C8 180°; C5-O7-C8-C9 -80°; O7-C8-C9-C10 -68°; C8-C9-C10-C11 161° | 2.48 |

### C#C/C=C/C(=O)OCCC=C

| conformer | shape | relative energy (kJ/mol) |
| --- | --- | --- |
| 1 | C3-C4-C5-O6 -1°; C4-C5-O7-C8 -179°; C5-O7-C8-C9 82°; O7-C8-C9-C10 -179°; C8-C9-C10-C11 -114° | 0.00 |
| 2 | C3-C4-C5-O6 1°; C4-C5-O7-C8 -178°; C5-O7-C8-C9 78°; O7-C8-C9-C10 58°; C8-C9-C10-C11 -120° | 0.29 |
| 3 | C3-C4-C5-O6 0°; C4-C5-O7-C8 179°; C5-O7-C8-C9 -82°; O7-C8-C9-C10 -172°; C8-C9-C10-C11 -115° | 0.49 |
| 4 | C3-C4-C5-O6 0°; C4-C5-O7-C8 180°; C5-O7-C8-C9 -179°; O7-C8-C9-C10 64°; C8-C9-C10-C11 120° | 0.74 |
| 5 | C3-C4-C5-O6 0°; C4-C5-O7-C8 -179°; C5-O7-C8-C9 -179°; O7-C8-C9-C10 178°; C8-C9-C10-C11 117° | 1.00 |

### C#C/C=C\C(=O)OCCC=C

| conformer | shape | relative energy (kJ/mol) |
| --- | --- | --- |
| 1 | C3-C4-C5-O6 -179°; C4-C5-O7-C8 -179°; C5-O7-C8-C9 178°; O7-C8-C9-C10 -62°; C8-C9-C10-C11 -120° | 0.00 |
| 2 | C3-C4-C5-O6 3°; C4-C5-O7-C8 -178°; C5-O7-C8-C9 79°; O7-C8-C9-C10 59°; C8-C9-C10-C11 -119° | 0.61 |
| 3 | C3-C4-C5-O6 0°; C4-C5-O7-C8 -179°; C5-O7-C8-C9 82°; O7-C8-C9-C10 173°; C8-C9-C10-C11 115° | 0.81 |
| 4 | C3-C4-C5-O6 0°; C4-C5-O7-C8 179°; C5-O7-C8-C9 179°; O7-C8-C9-C10 -64°; C8-C9-C10-C11 -120° | 1.21 |
| 5 | C3-C4-C5-O6 0°; C4-C5-O7-C8 -179°; C5-O7-C8-C9 -179°; O7-C8-C9-C10 178°; C8-C9-C10-C11 117° | 1.42 |

### C#C/C=C/C(=O)OCCCl

| conformer | shape | relative energy (kJ/mol) |
| --- | --- | --- |
| 1 | C3-C4-C5-O6 0°; C4-C5-O7-C8 -179°; C5-O7-C8-C9 -81°; O7-C8-C9-Cl10 -173° | 0.00 |
| 2 | C3-C4-C5-O6 -1°; C4-C5-O7-C8 180°; C5-O7-C8-C9 -79°; O7-C8-C9-Cl10 -63° | 0.21 |
| 3 | C3-C4-C5-O6 1°; C4-C5-O7-C8 -180°; C5-O7-C8-C9 179°; O7-C8-C9-Cl10 -68° | 1.76 |
| 4 | C3-C4-C5-O6 0°; C4-C5-O7-C8 -180°; C5-O7-C8-C9 180°; O7-C8-C9-Cl10 -180° | 1.81 |
| 5 | C3-C4-C5-O6 177°; C4-C5-O7-C8 179°; C5-O7-C8-C9 -79°; O7-C8-C9-Cl10 -63° | 2.34 |